Reaction enthalpies from bond strengths (calculated, gas phase, 298.15 K, bond dissociation enthalpies in kJ/mol, machine-learned potential, ±2 kJ/mol):

[SiH3]CC=CC1CCC1 + ammonia (N) -> NC[SiH3] + vinylcyclobutane (C=CC1CCC1): ΔH 64.8 kJ/mol
  broken: C-C in [SiH3]CC=CC1CCC1 415.2, N-H in ammonia (N) 448.6
  formed: C-N in NC[SiH3] 334.1, C-H in vinylcyclobutane (C=CC1CCC1) 464.9

[SiH3]CC=CC1CO1 + hydrogen peroxide (OO) -> OC(=CC1CO1)C[SiH3] + water (O): ΔH -303.7 kJ/mol
  broken: C-H in [SiH3]CC=CC1CO1 453.7, O-O in hydrogen peroxide (OO) 209.5
  formed: C-O in OC(=CC1CO1)C[SiH3] 470.5, H-O in water (O) 496.4

[SiH3]CC=CS + hydrogen ([H][H]) -> C=CC[SiH3] + hydrogen sulfide (S): ΔH -44.1 kJ/mol
  broken: C-S in [SiH3]CC=CS 366.8, H-H in hydrogen ([H][H]) 435.4
  formed: C-H in C=CC[SiH3] 465.8, S-H in hydrogen sulfide (S) 380.5

COc1ccc(C=CCl)cc1 + water (O) -> methyl hydroperoxide (COO) + ClC=Cc1ccccc1: ΔH 267.3 kJ/mol
  broken: O-C in COc1ccc(C=CCl)cc1 428.2, O-H in water (O) 496.4
  formed: O-O in methyl hydroperoxide (COO) 184.3, C-H in ClC=Cc1ccccc1 473.0

BrC=CCCc1ccccc1 + methane (C) -> bromomethane (CBr) + C=CCCc1ccccc1: ΔH 19.7 kJ/mol
  broken: Br-C in BrC=CCCc1ccccc1 339.9, C-H in methane (C) 438.0
  formed: Br-C in bromomethane (CBr) 293.5, C-H in C=CCCc1ccccc1 464.7